**Computed acidities (gas phase, 298.15 K, machine-learned potential, ±0.02 eV)**

CC(Cl)CC(N)=O

ion formed,atom,deprotonation enthalpy (eV)
CC(Cl)CC([NH-])=O,N,15.291

CC(C)CC(N)CO

ion formed,atom,deprotonation enthalpy (eV)
CC(C)CC(N)C[O-],O,16.117
CC(C)CC([NH-])CO,N,16.496